**Bond lengths and angles, calculated (isolated molecules, atoms numbered as in the SMILES, hydrogens last)**

N#CC/C=C/C(=O)CN

bond: length (Å)
N1#C2: 1.156
C2-C3: 1.462
C3-C4: 1.500
C4=C5: 1.333
C5-C6: 1.489
C6=O7: 1.213
C6-C8: 1.518
C8-N9: 1.444
C3-H10: 1.091
C3-H11: 1.091
C4-H12: 1.083
C5-H13: 1.084
C8-H14: 1.094
C8-H15: 1.093
N9-H16: 1.012
N9-H17: 1.012

angle: value (degrees)
N1-C2-C3: 178.5
C2-C3-C4: 113.3
C3-C4-C5: 125.5
C4-C5-C6: 120.5
C5-C6-O7: 122.4
C5-C6-C8: 115.7
O7-C6-C8: 121.9
C6-C8-N9: 116.1

NC(=O)CC(=O)/C=C/CBr

bond: length (Å)
N1-C2: 1.356
C2=O3: 1.215
C2-C4: 1.523
C4-C5: 1.517
C5=O6: 1.218
C5-C7: 1.474
C7=C8: 1.339
C8-C9: 1.482
C9-Br10: 1.954
N1-H11: 1.004
N1-H12: 1.005
C4-H13: 1.084
C4-H14: 1.088
C7-H15: 1.083
C8-H16: 1.084
C9-H17: 1.085
C9-H18: 1.084

angle: value (degrees)
N1-C2-O3: 123.7
N1-C2-C4: 113.8
O3-C2-C4: 122.5
C2-C4-C5: 109.3
C4-C5-O6: 120.1
C4-C5-C7: 119.3
O6-C5-C7: 120.6
C5-C7-C8: 123.6
C7-C8-C9: 122.6
C8-C9-Br10: 109.4

NC(=O)CC(=O)/C=C/CC(F)(F)F

bond: length (Å)
N1-C2: 1.356
C2=O3: 1.215
C2-C4: 1.523
C4-C5: 1.517
C5=O6: 1.217
C5-C7: 1.475
C7=C8: 1.337
C8-C9: 1.495
C9-C10: 1.509
C10-F11: 1.338
C10-F12: 1.337
C10-F13: 1.337
N1-H14: 1.004
N1-H15: 1.004
C4-H16: 1.085
C4-H17: 1.088
C7-H18: 1.083
C8-H19: 1.084
C9-H20: 1.090
C9-H21: 1.088

angle: value (degrees)
N1-C2-O3: 123.7
N1-C2-C4: 113.9
O3-C2-C4: 122.4
C2-C4-C5: 109.4
C4-C5-O6: 120.1
C4-C5-C7: 119.3
O6-C5-C7: 120.5
C5-C7-C8: 123.5
C7-C8-C9: 123.0
C8-C9-C10: 112.1
C9-C10-F11: 111.7
C9-C10-F12: 111.0
C9-C10-F13: 111.8
F11-C10-F12: 107.5